Geometry and vibrations, calculated (isolated molecules, Å, at the energy minimum):

**O=C(N[C@@H]1Cc2ccccc2C[C@@H]1C(F)(F)F)c1ccccc1, C18H16F3NO**

Frequencies (harmonic, cm-1): 18, 27, 45, 47, 71, 78, 99, 134, 149, 195, 206, 239, 252, 261, 291, 316, 324, 386, 410, 416, 438, 441, 452, 498, 503, 526, 537, 575, 584, 606, 625, 680, 686, 702, 720, 721, 738, 749, 761, 813, 841, 864, 874, 878, 899, 938, 946, 955, 961, 988, 996, 1000, 1013, 1018, 1035, 1048, 1060, 1099, 1106, 1130, 1139, 1153, 1169, 1175, 1175, 1199, 1209, 1214, 1216, 1244, 1253, 1277, 1286, 1300, 1312, 1330, 1340, 1352, 1354, 1368, 1388, 1409, 1429, 1481, 1485, 1493, 1500, 1523, 1534, 1551, 1630, 1631, 1653, 1656, 1730, 3029, 3033, 3063, 3073, 3091, 3112, 3166, 3172, 3177, 3187, 3192, 3198, 3207, 3207, 3214, 3654
Zero-point energy: 807 kJ/mol
Entropy at 298.15 K (vibrations below 60 cm^-1 counted as 60): 592.5 J/(mol K)
Rotational constants (GHz): 0.306, 0.191, 0.145

39
C18H16F3NO
H 2.904 1.338 -1.618
H -4.301 -1.430 0.045
C 1.372 -0.093 -2.096
C 3.855 0.255 2.162
O -1.913 -2.083 -0.339
C -2.453 1.237 0.992
F 0.134 -0.150 -4.105
H 1.762 -2.612 -1.026
H 3.749 1.830 0.715
C -4.758 1.546 1.615
H -0.656 0.740 -0.780
C 3.416 -1.021 2.505
H -1.430 1.590 1.005
H -3.196 2.957 2.033
C 1.178 -1.904 -0.430
F -0.138 1.582 -2.853
C 3.413 0.836 0.984
C -2.769 0.002 0.426
C 2.545 -1.695 1.662
C -4.082 -0.462 0.472
H 2.196 -2.685 1.928
C -5.075 0.310 1.059
C 2.099 -1.120 0.470
H 4.534 0.791 2.810
C 0.761 0.664 -3.252
F 1.698 1.321 -3.946
H -6.093 -0.050 1.085
H -0.117 -1.658 -2.113
H 3.748 -1.484 3.423
N -0.622 -0.256 -0.666
H 2.125 -0.740 -2.553
C -3.447 2.006 1.586
H 1.377 1.664 -0.842
C 2.537 0.162 0.131
H -5.531 2.145 2.077
H 0.479 -2.492 0.161
C 2.061 0.859 -1.121
C -1.748 -0.878 -0.221
C 0.386 -1.020 -1.386

**C=CC[SiH2]OCBr, C4H9BrOSi**

Frequencies (harmonic, cm-1): 34, 52, 59, 70, 157, 232, 255, 344, 415, 522, 597, 604, 740, 760, 783, 855, 901, 928, 944, 952, 964, 1019, 1050, 1167, 1186, 1220, 1276, 1328, 1332, 1440, 1465, 1515, 1682, 2240, 2277, 3049, 3081, 3107, 3142, 3153, 3177, 3239
Zero-point energy: 319 kJ/mol
Entropy at 298.15 K (vibrations below 60 cm^-1 counted as 60): 422.4 J/(mol K)
Rotational constants (GHz): 2.476, 0.650, 0.543

16
C4H9BrOSi
H -1.269 0.727 1.207
H 1.839 -0.966 2.203
C -0.241 -1.046 1.859
Br 0.732 2.940 -1.273
C -0.368 0.156 0.975
C 0.908 -1.492 2.370
Si -0.454 -0.426 -0.795
H 0.488 0.822 1.088
C -0.073 1.609 -2.494
H -0.611 2.202 -3.224
H 0.783 1.102 -2.930
H -1.465 -1.486 -0.927
O -0.935 0.761 -1.853
H 0.941 -2.387 2.973
H 0.875 -0.908 -1.228
H -1.150 -1.606 2.049

**COC[C@@H](C=O)c1ccc(Cl)cc1, C10H11ClO2**

Frequencies (harmonic, cm-1): 30, 42, 63, 91, 104, 138, 185, 196, 233, 274, 305, 334, 362, 415, 448, 472, 554, 629, 650, 702, 733, 790, 840, 844, 900, 964, 983, 993, 1032, 1038, 1045, 1121, 1124, 1141, 1174, 1189, 1200, 1214, 1236, 1249, 1290, 1313, 1326, 1350, 1412, 1428, 1442, 1482, 1500, 1512, 1523, 1532, 1622, 1646, 1772, 2940, 2994, 3000, 3030, 3044, 3056, 3144, 3171, 3190, 3213, 3214
Zero-point energy: 498 kJ/mol
Entropy at 298.15 K (vibrations below 60 cm^-1 counted as 60): 480.8 J/(mol K)
Rotational constants (GHz): 1.173, 0.355, 0.305

24
C10H11ClO2
H 0.749 -0.525 -3.040
C 2.577 0.893 0.631
H 2.378 -2.175 2.061
C -0.086 0.037 -2.584
C -3.162 0.447 1.108
C -0.483 -0.425 -1.202
C 1.491 0.801 -0.230
C 2.125 -1.348 1.414
H -1.379 1.405 -0.500
H -3.436 -0.086 2.013
H -4.023 0.481 0.434
H -0.780 -1.475 -1.294
H 1.247 1.644 -0.865
H -2.477 0.365 -1.415
H 3.181 1.788 0.671
Cl 4.233 -0.081 2.526
O -2.086 -0.249 0.521
C 2.883 -0.186 1.448
O -0.604 0.957 -3.169
H -2.875 1.471 1.363
C 0.712 -0.355 -0.282
C 1.043 -1.425 0.546
C -1.669 0.363 -0.676
H 0.440 -2.322 0.523